Computed isomers (isolated molecules, 298.15 K, ±0.2 kcal/mol):

**C9H12O**

{"isomer": "C#C[C@@H]1CCC(=O)[C@@H](C)C1", "enthalpy_above_the_lowest_of_these_kcal_per_mol": 0.0}
{"isomer": "C#C[C@@H]1CCC(=O)[C@H](C)C1", "enthalpy_above_the_lowest_of_these_kcal_per_mol": 0.4}

**C12H17BrN2O4**

{"isomer": "O=[N+]([O-])[C@@H](Cc1ncc(Br)o1)C[C@@H]1CCCCCO1", "enthalpy_above_the_lowest_of_these_kcal_per_mol": 0.0}
{"isomer": "O=[N+]([O-])[C@@H](Cc1ncc(Br)o1)C[C@H]1CCCCCO1", "enthalpy_above_the_lowest_of_these_kcal_per_mol": 0.7}

**C6H8O3**

{"isomer": "CC(=O)/C=C\\[C@@H](O)C=O", "enthalpy_above_the_lowest_of_these_kcal_per_mol": 0.0}
{"isomer": "CC(=O)/C=C/[C@@H](O)C=O", "enthalpy_above_the_lowest_of_these_kcal_per_mol": 0.3}

**C7H9NO**

{"isomer": "C[C@@H](C=O)/C=C/CC#N", "enthalpy_above_the_lowest_of_these_kcal_per_mol": 0.0}
{"isomer": "C[C@@H](C=O)/C=C\\CC#N", "enthalpy_above_the_lowest_of_these_kcal_per_mol": 1.9}